## Computed electron affinities of radicals (gas phase, 298.15 K, ±0.6 kcal/mol)

radical: anion, electron affinity (kcal/mol)
CC(C)(C)OC1COCSC2C[N]OC12: CC(C)(C)OC1COCSC2C[N-]OC12, 19.8
CC(=O)[CH]NC[N+](=O)[O-]: CC(=O)[CH-]NC[N+](=O)[O-], 39.4
[CH2]C(=O)Nc1cccc(OCOC)c1: [CH2-]C(=O)Nc1cccc(OCOC)c1, 45.8
CC(C)(C)Cc1cccc([CH]C(=O)O)c1: CC(C)(C)Cc1cccc([CH-]C(=O)O)c1, 48.5
[CH2]C(=O)CNC[N+](=O)[O-]: [CH2-]C(=O)CNC[N+](=O)[O-], 53.6
COC(=O)[CH]C(=O)N(C)CC(C)C: COC(=O)[CH-]C(=O)N(C)CC(C)C, 57.6
COCOc1cccc([N]C(C)=O)c1: COCOc1cccc([N-]C(C)=O)c1, 62.0
CC(C)(C)Cc1cccc(CC([O])=O)c1: CC(C)(C)Cc1cccc(CC(=O)[O-])c1, 82.9